A distorted molecule, computed positions (Å), relaxed positions (Å), forces (eV/Å, ±0.009) and work on the way back, half of force times distance (eV). Atoms in the order of the SMILES, hydrogens last

**CC(=O)/C=C\[C@H](O)c1ccco1**

C1: at (3.124, 2.642, -0.121); relaxed (3.124, 2.642, -0.121); force (-0.152, -0.443, -0.587); work (0.000)
C2: at (1.967, 1.756, -0.493); relaxed (1.967, 1.756, -0.493); force (-0.364, -3.517, -5.346); work (0.000)
O3: at (1.974, 0.986, -1.740); relaxed (1.973, 1.114, -1.533); force (0.082, 4.360, 6.949); work (0.998)
C4: at (0.840, 1.717, 0.462); relaxed (0.840, 1.717, 0.462); force (0.629, -0.151, -0.947); work (0.000)
C5: at (-0.104, 0.766, 0.491); relaxed (-0.104, 0.766, 0.491); force (-0.214, -0.241, -0.055); work (0.000)
C6: at (-0.187, -0.418, -0.452); relaxed (-0.187, -0.418, -0.452); force (-0.047, 0.036, -0.151); work (0.000)
O7: at (-0.530, -0.029, -1.764); relaxed (-0.530, -0.029, -1.764); force (-0.228, -0.065, 0.211); work (0.000)
C8: at (-1.224, -1.387, -0.004); relaxed (-1.224, -1.387, -0.004); force (-0.052, -0.021, -0.012); work (0.000)
C9: at (-2.296, -1.945, -0.616); relaxed (-2.296, -1.945, -0.616); force (0.033, 0.023, 0.029); work (0.000)
C10: at (-2.901, -2.807, 0.359); relaxed (-2.901, -2.807, 0.359); force (-0.011, -0.009, -0.019); work (0.000)
C11: at (-2.148, -2.701, 1.478); relaxed (-2.148, -2.701, 1.478); force (-0.010, -0.003, -0.007); work (0.000)
O12: at (-1.114, -1.834, 1.278); relaxed (-1.114, -1.834, 1.278); force (-0.007, -0.010, 0.019); work (0.000)
H13: at (2.781, 3.674, -0.044); relaxed (2.781, 3.674, -0.044); force (-0.062, -0.024, -0.032); work (0.000)
H14: at (3.904, 2.569, -0.871); relaxed (3.904, 2.569, -0.871); force (0.034, 0.024, 0.012); work (0.000)
H15: at (3.512, 2.358, 0.857); relaxed (3.512, 2.358, 0.857); force (-0.047, -0.062, -0.024); work (0.000)
H16: at (0.812, 2.508, 1.202); relaxed (0.812, 2.508, 1.202); force (0.106, 0.014, -0.058); work (0.000)
H17: at (-0.872, 0.832, 1.252); relaxed (-0.872, 0.832, 1.252); force (0.016, 0.009, 0.024); work (0.000)
H18: at (0.790, -0.918, -0.451); relaxed (0.790, -0.918, -0.451); force (0.038, 0.034, 0.004); work (0.000)
H19: at (0.258, 0.426, -2.091); relaxed (0.258, 0.426, -2.091); force (0.224, 0.035, -0.033); work (0.000)
H20: at (-2.604, -1.758, -1.628); relaxed (-2.604, -1.758, -1.628); force (0.001, 0.002, -0.003); work (0.000)
H21: at (-3.776, -3.420, 0.237); relaxed (-3.776, -3.420, 0.237); force (0.023, 0.014, 0.009); work (0.000)
H22: at (-2.203, -3.148, 2.452); relaxed (-2.203, -3.148, 2.452); force (0.007, -0.005, 0.017); work (0.000)

Sum of the work: 0.998 eV. Energy above the relaxed shape: 1.317 eV